Electron affinities of radicals (calculated, gas phase, 298.15 K, ±2 kJ/mol)

| radical | anion | electron affinity (kJ/mol) |
| --- | --- | --- |
| CSC1=C[N]c2cc(Br)ccc21 | CSc1c[n-]c2cc(Br)ccc12 | 261.7 |